Bonds broken and formed, calculated (isolated molecules, 298.15 K, bond dissociation enthalpies in kJ/mol, ±2 kJ/mol)

O=[N+]([O-])c1nc(Br)co1 + Br -> BrBr + O=[N+]([O-])c1ncco1
Broken: Br-C in O=[N+]([O-])c1nc(Br)co1 355.1, Br-H in Br 364.7
Formed: Br-Br in BrBr 192.5, C-H in O=[N+]([O-])c1ncco1 502.4
ΔH = 719.8 - 694.9 = 24.9 kJ/mol

O=[N+]([O-])c1nc(CO)co1 + C -> CC(O)c1coc([N+](=O)[O-])n1 + [H][H]
Broken: C-H in O=[N+]([O-])c1nc(CO)co1 348.9, C-H in C 438.0
Formed: C-C in CC(O)c1coc([N+](=O)[O-])n1 318.5, H-H in [H][H] 435.4
ΔH = 786.9 - 753.9 = 33.0 kJ/mol

O=[N+]([O-])c1nc(Cc2ccccc2)co1 + Cl -> O=[N+]([O-])c1nc(C(Cl)c2ccccc2)co1 + [H][H]
Broken: C-H in O=[N+]([O-])c1nc(Cc2ccccc2)co1 350.3, Cl-H in Cl 431.1
Formed: C-Cl in O=[N+]([O-])c1nc(C(Cl)c2ccccc2)co1 270.8, H-H in [H][H] 435.4
ΔH = 781.4 - 706.2 = 75.2 kJ/mol